A distorted molecule: calculated positions (Å) and forces (eV/Å, ±0.009); atoms in the order of the SMILES, hydrogens last

# COCC[C@H](C(=O)O)C(C)(C)C

Energy above the relaxed shape: 1.504 eV

atom,x (Å),y (Å),z (Å),Fx (eV/Å),Fy (eV/Å),Fz (eV/Å)
C1,3.437,0.017,-2.210,-1.592,-2.653,0.414
O2,2.452,0.286,-1.236,-0.862,0.981,0.010
C3,1.223,0.887,-1.821,1.314,-5.752,2.673
C4,0.286,1.050,-0.723,-3.574,1.758,2.150
C5,-0.194,-0.181,0.081,1.857,-2.380,-2.529
C6,-0.974,-1.085,-0.915,-0.900,0.768,-1.554
O7,-1.877,-0.694,-1.677,1.914,-1.093,1.807
O8,-0.506,-2.370,-0.941,-1.856,-0.209,-1.227
C9,-1.021,-0.006,1.316,1.834,1.867,1.333
C10,-0.040,0.632,2.409,-0.830,-4.180,0.011
C11,-2.133,0.967,1.077,-0.923,0.510,-1.727
C12,-1.529,-1.308,1.839,-2.628,-0.908,-1.209
H13,3.717,0.889,-2.736,0.638,0.801,-0.637
H14,4.233,-0.537,-1.708,0.253,0.711,0.008
H15,2.996,-0.776,-2.873,0.449,0.879,-0.190
H16,0.860,0.157,-2.508,-0.333,-0.288,-1.019
H17,1.463,1.746,-2.219,1.134,4.479,-2.411
H18,-0.706,1.505,-1.102,1.625,-0.379,0.199
H19,0.679,1.777,0.009,-0.024,-0.205,-0.338
H20,0.740,-0.782,0.290,-0.966,0.518,0.174
H21,-1.130,-2.864,-1.578,1.354,1.084,1.276
H22,0.777,-0.104,2.629,-0.385,0.699,-0.509
H23,0.336,1.537,2.133,1.055,2.396,-0.816
H24,-0.535,0.703,3.350,-0.721,0.357,0.653
H25,-2.847,0.563,0.267,1.125,0.929,1.050
H26,-2.685,1.034,1.977,-0.797,0.209,0.962
H27,-1.759,2.010,0.851,-0.486,-1.252,-0.042
H28,-2.348,-1.766,1.154,1.371,0.747,0.650
H29,-0.773,-2.062,1.925,0.463,-0.322,0.406
H30,-2.118,-1.147,2.740,0.488,-0.071,0.430

Bond to hydrogen, length, relaxed length, force on H away from its neighbour:
C1–H13 1.056 1.095 1.148
C1–H14 1.092 1.085 -0.173
C1–H15 1.124 1.094 -0.684
C3–H16 1.066 1.098 0.967
C3–H17 0.977 1.097 5.201
C4–H18 1.155 1.089 -1.610
C4–H19 1.104 1.090 -0.368
C5–H20 1.130 1.091 -1.042
O8–H21 1.019 0.967 -2.151
C10–H22 1.121 1.092 -0.839
C10–H23 1.018 1.089 2.741
C10–H24 1.066 1.090 0.935
C11–H25 1.153 1.089 -1.760
C11–H26 1.058 1.092 1.247
C11–H27 1.131 1.089 -1.307
C12–H28 1.162 1.090 -1.644
C12–H29 1.071 1.090 0.586
C12–H30 1.088 1.090 0.081